Conformers, calculated (gas phase, atoms numbered as in the SMILES, hydrogens last, machine-learned potential, ±0.004 eV):

**O=C(C[C@@H]1CCCCSCC1)n1cccn1**

conformer,shape,ΔE (eV)
1,O1-C2-C3-C4 101°; C2-C3-C4-C5 -67°; O1-C2-N12-C13 -4°,0.000
2,O1-C2-C3-C4 9°; C2-C3-C4-C5 -164°; O1-C2-N12-C13 1°,0.021
3,O1-C2-C3-C4 -8°; C2-C3-C4-C5 -71°; O1-C2-N12-C13 0°,0.021
4,O1-C2-C3-C4 71°; C2-C3-C4-C5 -168°; O1-C2-N12-C13 -2°,0.026
5,O1-C2-C3-C4 76°; C2-C3-C4-C5 62°; O1-C2-N12-C13 -2°,0.029

**O=C(C[C@@H]1CCCN1)c1ccc2ccccc2c1**

conformer,shape,ΔE (eV)
1,O1-C2-C3-C4 -1°; C2-C3-C4-C5 -177°; O1-C2-C9-C10 2°,0.000
2,O1-C2-C3-C4 0°; C2-C3-C4-C5 -179°; O1-C2-C9-C10 179°,0.023
3,O1-C2-C3-C4 80°; C2-C3-C4-C5 -175°; O1-C2-C9-C10 9°,0.055
4,O1-C2-C3-C4 9°; C2-C3-C4-C5 59°; O1-C2-C9-C10 -4°; hydrogen bond N8-H···O1 2.22 Å,0.087
5,O1-C2-C3-C4 -4°; C2-C3-C4-C5 -68°; O1-C2-C9-C10 4°,0.087

**O=C(C[C@@H]1CCCNCC1)[C@@H]1CCC[C@@H]2SCC[C@@H]21**

conformer,shape,ΔE (eV)
1,O1-C2-C3-C4 23°; C2-C3-C4-C5 -171°; O1-C2-C11-C12 25°; C2 on C11 equatorial; S16 on C15 equatorial; C18 on C19 axial,0.000
2,O1-C2-C3-C4 94°; C2-C3-C4-C5 -69°; O1-C2-C11-C12 108°; C2 on C11 equatorial; S16 on C15 equatorial; C18 on C19 axial,0.067
3,O1-C2-C3-C4 -5°; C2-C3-C4-C5 61°; O1-C2-C11-C12 -159°; C2 on C11 equatorial; S16 on C15 equatorial; C18 on C19 axial,0.070
4,O1-C2-C3-C4 -10°; C2-C3-C4-C5 -68°; O1-C2-C11-C12 -158°; C2 on C11 equatorial; S16 on C15 equatorial; C18 on C19 axial,0.098
5,O1-C2-C3-C4 -102°; C2-C3-C4-C5 49°; O1-C2-C11-C12 7°; C2 on C11 equatorial; S16 on C15 equatorial; C18 on C19 axial,0.115

**O=C(C[C@@H]1CCCNCC1)[C@@H]1CCC[C@@H]2SCC[C@H]21**

conformer,shape,ΔE (eV)
1,O1-C2-C3-C4 100°; C2-C3-C4-C5 -69°; O1-C2-C11-C12 85°; C2 on C11 equatorial; S16 on C15 equatorial; C18 on C19 equatorial,0.000
2,O1-C2-C3-C4 137°; C2-C3-C4-C5 -58°; O1-C2-C11-C12 106°; C2 on C11 equatorial; S16 on C15 equatorial; C18 on C19 equatorial,0.040
3,O1-C2-C3-C4 -17°; C2-C3-C4-C5 -71°; O1-C2-C11-C12 88°; C2 on C11 equatorial; S16 on C15 equatorial; C18 on C19 equatorial,0.059
4,O1-C2-C3-C4 100°; C2-C3-C4-C5 -69°; O1-C2-C11-C12 84°; C2 on C11 equatorial; S16 on C15 equatorial; C18 on C19 equatorial,0.077
5,O1-C2-C3-C4 15°; C2-C3-C4-C5 -164°; O1-C2-C11-C12 95°; C2 on C11 equatorial; S16 on C15 equatorial; C18 on C19 equatorial,0.081

**O=C(C[C@@H]1CCCNCC1)[C@@H]1CCC[C@H]2SCC[C@@H]21**

conformer,shape,ΔE (eV)
1,O1-C2-C3-C4 20°; C2-C3-C4-C5 -167°; O1-C2-C11-C12 95°; C2 on C11 axial; S16 on C15 equatorial; C18 on C19 equatorial,0.000
2,O1-C2-C3-C4 85°; C2-C3-C4-C5 65°; O1-C2-C11-C12 95°; C2 on C11 axial; S16 on C15 equatorial; C18 on C19 equatorial,0.028
3,O1-C2-C3-C4 -21°; C2-C3-C4-C5 67°; O1-C2-C11-C12 93°; C2 on C11 axial; S16 on C15 equatorial; C18 on C19 equatorial,0.054
4,O1-C2-C3-C4 17°; C2-C3-C4-C5 -165°; O1-C2-C11-C12 -157°; C2 on C11 axial; S16 on C15 equatorial; C18 on C19 equatorial,0.085
5,O1-C2-C3-C4 -29°; C2-C3-C4-C5 -69°; O1-C2-C11-C12 97°; C2 on C11 axial; S16 on C15 equatorial; C18 on C19 equatorial,0.091

**O=C(C[C@@H]1CCCNCC1)[C@@H]1CCC[C@H]2SCC[C@H]21**

conformer,shape,ΔE (eV)
1,O1-C2-C3-C4 -18°; C2-C3-C4-C5 -65°; O1-C2-C11-C12 91°; C2 on C11 equatorial; S16 on C15 axial; C18 on C19 equatorial,0.000
2,O1-C2-C3-C4 63°; C2-C3-C4-C5 -170°; O1-C2-C11-C12 106°; C2 on C11 equatorial; S16 on C15 axial; C18 on C19 equatorial,0.001
3,O1-C2-C3-C4 20°; C2-C3-C4-C5 -166°; O1-C2-C11-C12 -109°; C2 on C11 equatorial; S16 on C15 axial; C18 on C19 equatorial,0.017
4,O1-C2-C3-C4 -6°; C2-C3-C4-C5 68°; O1-C2-C11-C12 78°; C2 on C11 equatorial; S16 on C15 axial; C18 on C19 equatorial,0.023
5,O1-C2-C3-C4 -79°; C2-C3-C4-C5 -176°; O1-C2-C11-C12 123°; C2 on C11 axial; S16 on C15 equatorial; C18 on C19 axial,0.051